Calculated positions (Å), relaxed molecules. Atoms in the order of the SMILES, hydrogens last

COc1ccc([C@@H]2CCC=C2CCl)cc1

Positions:
C1 4.674 1.447 0.967
O2 3.386 1.737 1.474
C3 2.331 1.168 0.830
C4 1.070 1.458 1.356
C5 -0.063 0.926 0.771
C6 0.021 0.093 -0.352
C7 -1.219 -0.505 -0.964
C8 -2.255 0.525 -1.466
C9 -3.634 -0.111 -1.216
C10 -3.347 -1.112 -0.132
C11 -2.038 -1.333 0.008
C12 -1.407 -2.299 0.940
Cl13 -0.594 -3.620 0.019
C14 1.282 -0.190 -0.856
C15 2.439 0.340 -0.281
H16 4.779 1.793 -0.063
H17 4.884 0.377 1.012
H18 5.373 1.980 1.602
H19 1.007 2.099 2.224
H20 -1.033 1.153 1.197
H21 -0.906 -1.158 -1.784
H22 -2.091 0.799 -2.506
H23 -2.163 1.431 -0.867
H24 -4.009 -0.625 -2.105
H25 -4.388 0.622 -0.933
H26 -4.117 -1.633 0.422
H27 -2.136 -2.774 1.588
H28 -0.621 -1.837 1.532
H29 1.375 -0.844 -1.712
H30 3.401 0.095 -0.705

C=CCC(=O)OC(=O)COC(C)=O

Positions:
C1 -0.501 2.263 0.503
C2 -0.758 2.393 -0.798
C3 -1.801 1.592 -1.521
C4 -1.203 0.674 -2.557
O5 -1.531 0.585 -3.695
O6 -0.072 -0.054 -2.142
C7 -0.079 -0.712 -0.957
O8 -1.056 -0.976 -0.320
C9 1.336 -1.103 -0.602
O10 1.352 -1.958 0.521
C11 1.182 -1.336 1.714
C12 1.063 -2.337 2.818
O13 1.137 -0.141 1.828
H14 0.266 2.851 0.984
H15 -1.039 1.554 1.116
H16 -0.189 3.098 -1.393
H17 -2.362 0.982 -0.815
H18 -2.496 2.232 -2.062
H19 1.775 -1.654 -1.430
H20 1.907 -0.193 -0.423
H21 0.117 -2.864 2.706
H22 1.863 -3.069 2.750
H23 1.090 -1.827 3.773